Distorted molecules: calculated positions (Å) and forces (eV/Å, ±0.009); atoms in the order of the SMILES, hydrogens last

C#C/C=C\OP(=O)(O)O:

Energy above the relaxed shape: 0.18 eV

atom x y z Fx Fy Fz
C1 -0.35 -3.31 -0.87 -0.01 0.03 0.00
C2 -0.68 -2.19 -1.15 0.01 -0.04 0.01
C3 -1.07 -0.87 -1.51 -0.02 0.04 -0.02
C4 -0.78 0.22 -0.80 0.00 0.00 0.00
O5 -0.08 0.13 0.38 0.02 0.03 0.02
P6 0.58 1.42 1.00 -0.11 -0.11 -0.01
O7 -0.16 2.66 0.80 0.05 -0.03 -0.01
O8 0.83 0.98 2.49 0.02 -0.01 -0.01
O9 2.04 1.38 0.40 -2.13 -4.63 0.49
H10 -0.06 -4.30 -0.61 0.00 -0.01 0.00
H11 -1.65 -0.74 -2.41 0.00 0.00 0.01
H12 -1.09 1.22 -1.08 0.00 0.00 -0.01
H13 0.06 1.14 3.05 0.00 0.01 0.01
H14 2.38 2.19 0.33 2.16 4.74 -0.49

O=CCC(=O)/C=C\CF:

Energy above the relaxed shape: 10.41 eV

atom x y z Fx Fy Fz
O1 -1.30 3.63 -0.65 3.25 -5.74 2.37
C2 -0.67 2.59 0.07 -5.58 10.70 -0.76
C3 0.58 1.99 -0.28 -3.41 -2.09 20.40
C4 0.05 0.67 0.25 5.00 -5.43 -6.41
O5 0.40 0.19 1.26 -0.61 0.45 5.66
C6 0.17 -0.51 -0.82 -5.18 -0.95 -2.50
C7 -0.23 -1.94 -0.54 2.28 9.34 -11.45
C8 -0.13 -2.32 0.66 12.41 -10.49 4.31
F9 0.01 -3.86 0.70 -1.25 2.25 0.03
H10 -1.20 2.73 1.09 1.39 -1.73 -1.26
H11 0.71 2.11 -1.10 3.56 1.83 -17.67
H12 1.38 2.21 0.55 -1.26 0.10 -1.96
H13 -0.05 -0.21 -1.95 0.72 -0.65 2.34
H14 -0.29 -2.37 -1.52 -0.04 -1.08 0.77
H15 -0.76 -2.01 1.23 -7.50 3.15 7.87
H16 1.17 -2.20 1.28 -3.78 0.34 -1.74

O=C1[C@@H](c2ccccc2)CC[C@@H]1C1CCC1:

Energy above the relaxed shape: 0.40 eV

atom x y z Fx Fy Fz
O1 -1.17 -1.29 0.18 0.21 -0.06 0.17
C2 -0.31 -0.48 -0.10 -0.27 -0.31 -0.42
C3 -0.57 0.80 -0.87 -0.82 1.00 -0.29
C4 -1.85 1.53 -0.48 1.42 -0.67 -0.44
C5 -2.04 1.87 0.82 -0.22 0.10 2.88
C6 -3.21 2.51 1.24 0.32 0.43 -0.10
C7 -4.16 2.88 0.29 -0.52 0.39 0.36
C8 -3.94 2.59 -1.05 0.20 -0.40 0.68
C9 -2.79 1.89 -1.42 -0.68 0.21 -1.33
C10 0.74 1.59 -0.72 0.17 0.74 0.55
C11 1.81 0.50 -0.70 -0.58 -0.07 -0.50
C12 1.18 -0.60 0.18 0.45 0.42 -0.51
C13 1.77 -1.96 -0.03 -0.69 -0.55 1.79
C14 3.22 -2.22 0.38 1.13 -0.91 -2.77
C15 2.85 -3.63 0.87 -1.52 -0.20 -2.02
C16 1.37 -3.08 0.98 0.34 -0.12 0.53
H17 -0.73 0.54 -1.93 0.37 -0.31 -0.02
H18 -1.31 1.58 1.62 -0.54 0.28 -0.92
H19 -3.36 2.82 2.29 0.14 -0.40 -0.47
H20 -5.07 3.41 0.62 0.59 -0.35 -0.34
H21 -4.69 2.85 -1.77 -0.22 0.14 -0.47
H22 -2.65 1.62 -2.47 -0.01 0.12 0.47
H23 0.90 2.36 -1.49 -0.13 -0.34 0.08
H24 0.74 2.14 0.25 -0.08 -0.48 -0.62
H25 1.98 0.12 -1.72 -0.05 0.03 0.41
H26 2.75 0.85 -0.32 0.35 0.05 0.16
H27 1.30 -0.28 1.21 0.09 -0.06 0.41
H28 1.53 -2.32 -1.01 0.15 -0.10 -0.74
H29 3.96 -2.15 -0.46 -0.53 -0.04 0.87
H30 3.56 -1.63 1.17 0.31 1.17 1.30
H31 3.32 -4.02 1.73 0.48 -0.36 0.83
H32 2.88 -4.37 0.02 0.15 0.82 1.07
H33 0.56 -3.74 0.71 -0.17 -0.13 -0.08
H34 1.17 -2.68 1.99 0.16 -0.03 -0.52

C(=C/C1CC1)/Oc1ccccc1:

Energy above the relaxed shape: 1.09 eV

atom x y z Fx Fy Fz
C1 0.23 1.24 0.05 -0.39 0.65 -2.84
C2 -0.04 1.75 -1.19 1.69 -5.05 0.89
C3 0.17 0.91 -2.44 0.02 0.33 1.36
C4 -0.73 1.13 -3.61 -3.57 0.92 -0.32
C5 0.62 1.65 -3.68 1.25 2.25 0.87
O6 0.77 -0.01 0.27 0.27 1.48 -1.49
C7 0.37 -0.68 1.34 -1.08 -1.09 1.93
C8 1.28 -1.63 1.83 -3.39 -0.10 1.41
C9 0.85 -2.44 2.89 3.54 0.03 -0.52
C10 -0.34 -2.23 3.51 0.14 0.87 -1.16
C11 -1.21 -1.28 3.09 -2.86 1.79 -1.63
C12 -0.91 -0.51 1.95 1.25 -0.04 -0.07
H13 0.05 1.87 0.87 -0.07 0.31 1.37
H14 -0.46 2.68 -1.21 -0.88 2.39 -0.35
H15 0.50 -0.12 -2.28 0.00 0.72 0.02
H16 -1.03 0.28 -4.23 0.34 0.40 0.38
H17 -1.60 1.87 -3.46 1.45 -1.20 -0.22
H18 0.85 2.75 -3.52 -0.60 -1.56 -0.40
H19 1.29 1.17 -4.33 0.85 -0.54 -0.71
H20 2.20 -1.69 1.40 2.27 -0.33 -1.01
H21 1.62 -3.12 3.36 -1.10 0.50 -0.62
H22 -0.57 -2.73 4.34 -0.86 -2.24 3.16
H23 -2.26 -1.18 3.53 1.85 -0.05 -0.40
H24 -1.55 0.27 1.52 -0.10 -0.43 0.32